## Enthalpies of isomers of C10H13NO (computed, isolated molecules, 298.15 K, ±0.9 kJ/mol)

isomer: enthalpy above the lowest of these (kJ/mol)
OC[C@H]1N[C@@H]1Cc1ccccc1: 0
OC[C@H]1N[C@H]1Cc1ccccc1: 17